Computed reaction thermochemistry (isolated molecules, 298.15 K, ±0.03 eV)

reaction	type	ΔH (eV)	Gibbs energy of reaction (eV)
ClCc1ccnnn1 + Cl (hydrogen chloride) → Cc1ccnnn1 + ClCl (chlorine)	reverse of the chlorination of a saturated carbon	1.106	1.065
Cc1nnncc1[N+](=O)[O-] + O (water) → Cc1ccnnn1 + O[N+](=O)[O-] (nitric acid)	reverse of the nitration of the aromatic ring with nitric acid	0.992	0.910
Cc1cc([N+](=O)[O-])ns1 + O (water) → Cc1ccns1 + O[N+](=O)[O-] (nitric acid)	reverse of the nitration of the aromatic ring with nitric acid	1.146	1.095
Cc1cc(Cl)ns1 + Cl (hydrogen chloride) → Cc1ccns1 + ClCl (chlorine)	reverse of the chlorination of the aromatic ring	1.266	1.246
CC1CCCCC1S + Cc1ccoc1C(=O)NC=O → Cc1ccoc1C(=O)NC(=O)C1CCCCC1S + C (methane)	reverse of the exchange of groups with methane	-0.478	-0.341
Cc1ccoc1C(=O)NC(=O)C1C(S)CCCC1Cl + Cl (hydrogen chloride) → Cc1ccoc1C(=O)NC(=O)C1CCCCC1S + ClCl (chlorine)	reverse of the chlorination of a saturated carbon	1.043	1.020